Calculated vibrations (gas phase, harmonic)

CN(c1ccccc1)[C@@H]1CCN[C@@H](/C=N/c2ccccc2)C1, C19H23N3:

Frequencies (harmonic, cm-1): 17, 21, 28, 33, 66, 86, 98, 112, 153, 165, 195, 225, 242, 257, 305, 330, 355, 386, 409, 417, 417, 444, 460, 483, 515, 533, 548, 564, 587, 624, 625, 648, 704, 712, 713, 773, 780, 795, 805, 848, 849, 855, 861, 866, 903, 914, 927, 934, 973, 983, 985, 988, 996, 1001, 1005, 1017, 1020, 1044, 1045, 1065, 1079, 1093, 1098, 1106, 1121, 1134, 1158, 1164, 1171, 1171, 1187, 1188, 1199, 1204, 1242, 1266, 1272, 1289, 1309, 1314, 1322, 1345, 1348, 1350, 1363, 1369, 1382, 1387, 1397, 1407, 1456, 1477, 1482, 1485, 1489, 1493, 1500, 1505, 1518, 1526, 1532, 1628, 1629, 1646, 1647, 1705, 2935, 2958, 3007, 3031, 3038, 3051, 3052, 3087, 3089, 3101, 3116, 3134, 3176, 3179, 3183, 3185, 3191, 3194, 3198, 3202, 3207, 3210, 3473
Zero-point energy: 242.8 kcal/mol
Entropy at 298.15 K (vibrations below 60 cm^-1 counted as 60): 595.0 J/(mol K)
Rotational constants (GHz): 0.972, 0.100, 0.098

CN(c1ccccc1)[C@@H]1CCN[C@@H](/C=N\c2ccccc2)C1, C19H23N3:

Frequencies (harmonic, cm-1): 18, 30, 44, 63, 69, 74, 105, 143, 168, 219, 238, 249, 256, 291, 310, 322, 348, 396, 412, 419, 430, 442, 464, 487, 496, 518, 548, 560, 606, 624, 625, 649, 677, 709, 711, 768, 776, 784, 795, 802, 840, 843, 851, 885, 892, 908, 910, 924, 955, 975, 981, 983, 996, 1000, 1012, 1013, 1016, 1044, 1049, 1055, 1085, 1096, 1105, 1111, 1130, 1150, 1155, 1169, 1172, 1179, 1187, 1203, 1207, 1217, 1234, 1242, 1267, 1308, 1310, 1316, 1332, 1336, 1339, 1351, 1362, 1375, 1388, 1404, 1424, 1435, 1461, 1479, 1482, 1486, 1490, 1495, 1506, 1516, 1522, 1529, 1535, 1625, 1626, 1644, 1649, 1700, 2948, 2983, 3045, 3049, 3056, 3063, 3082, 3088, 3092, 3102, 3115, 3140, 3176, 3177, 3183, 3184, 3192, 3195, 3199, 3206, 3208, 3216, 3534
Zero-point energy: 243.5 kcal/mol
Entropy at 298.15 K (vibrations below 60 cm^-1 counted as 60): 584.2 J/(mol K)
Rotational constants (GHz): 0.321, 0.304, 0.192

CN(c1ccccc1)[C@@H]1CCN[C@H](/C=N/c2ccccc2)C1, C19H23N3:

Frequencies (harmonic, cm-1): 13, 23, 36, 54, 55, 86, 111, 129, 152, 188, 210, 225, 256, 289, 300, 319, 348, 368, 412, 417, 422, 426, 446, 470, 486, 529, 545, 546, 563, 620, 625, 627, 685, 706, 708, 766, 777, 780, 816, 824, 833, 848, 859, 883, 895, 912, 925, 942, 974, 977, 981, 984, 993, 998, 1002, 1011, 1017, 1044, 1051, 1054, 1096, 1098, 1111, 1126, 1132, 1149, 1171, 1172, 1175, 1182, 1188, 1194, 1211, 1234, 1242, 1269, 1273, 1294, 1315, 1320, 1336, 1345, 1350, 1356, 1371, 1373, 1385, 1386, 1397, 1431, 1463, 1475, 1485, 1487, 1490, 1495, 1501, 1505, 1525, 1530, 1539, 1624, 1628, 1646, 1652, 1706, 2979, 2984, 3025, 3029, 3040, 3042, 3074, 3086, 3089, 3095, 3099, 3137, 3178, 3180, 3185, 3186, 3195, 3200, 3202, 3209, 3210, 3221, 3482
Zero-point energy: 243.2 kcal/mol
Entropy at 298.15 K (vibrations below 60 cm^-1 counted as 60): 595.0 J/(mol K)
Rotational constants (GHz): 0.450, 0.122, 0.108

CN(c1ccccc1)[C@@H]1CCSCN1, C11H16N2S:

Frequencies (harmonic, cm-1): 34, 47, 69, 145, 202, 209, 249, 265, 296, 329, 353, 376, 419, 434, 450, 468, 531, 554, 625, 637, 685, 707, 715, 768, 800, 810, 835, 848, 899, 901, 958, 978, 995, 1010, 1019, 1024, 1050, 1053, 1079, 1109, 1134, 1154, 1160, 1174, 1184, 1209, 1230, 1246, 1270, 1310, 1314, 1321, 1341, 1357, 1368, 1396, 1418, 1453, 1470, 1472, 1478, 1486, 1489, 1510, 1531, 1538, 1626, 1651, 2956, 2989, 3000, 3031, 3037, 3092, 3103, 3112, 3114, 3149, 3179, 3185, 3198, 3210, 3221, 3500
Zero-point energy: 162.0 kcal/mol
Entropy at 298.15 K (vibrations below 60 cm^-1 counted as 60): 465.5 J/(mol K)
Rotational constants (GHz): 1.515, 0.306, 0.294

CN(c1ccccc1)[C@@H]1CCc2cnnnc2C1, C14H16N4:

Frequencies (harmonic, cm-1): 24, 34, 51, 118, 123, 171, 179, 231, 257, 262, 309, 335, 347, 392, 410, 418, 439, 476, 486, 526, 550, 578, 617, 625, 661, 708, 763, 768, 777, 798, 833, 841, 887, 898, 902, 945, 966, 975, 978, 989, 995, 1013, 1024, 1053, 1088, 1105, 1111, 1135, 1143, 1149, 1163, 1175, 1209, 1213, 1233, 1238, 1259, 1267, 1296, 1322, 1333, 1340, 1365, 1373, 1382, 1388, 1420, 1436, 1463, 1474, 1483, 1488, 1498, 1504, 1530, 1539, 1587, 1608, 1626, 1652, 2981, 3030, 3035, 3046, 3080, 3081, 3092, 3094, 3109, 3136, 3172, 3180, 3187, 3198, 3210, 3219
Zero-point energy: 177.5 kcal/mol
Entropy at 298.15 K (vibrations below 60 cm^-1 counted as 60): 504.8 J/(mol K)
Rotational constants (GHz): 1.157, 0.196, 0.193

CN(c1ccccc1)[C@@H]1CCc2nccnc2N1, C14H16N4:

Frequencies (harmonic, cm-1): 26, 35, 53, 118, 146, 179, 183, 234, 261, 298, 322, 335, 371, 408, 418, 444, 447, 500, 524, 545, 561, 575, 602, 625, 649, 666, 708, 747, 770, 782, 811, 838, 853, 869, 906, 916, 945, 973, 980, 992, 997, 1014, 1027, 1052, 1076, 1087, 1108, 1128, 1154, 1172, 1174, 1184, 1205, 1206, 1210, 1242, 1248, 1282, 1301, 1316, 1341, 1352, 1364, 1372, 1381, 1422, 1450, 1460, 1478, 1485, 1488, 1492, 1508, 1520, 1531, 1539, 1604, 1619, 1628, 1652, 2991, 3031, 3040, 3054, 3094, 3102, 3110, 3141, 3180, 3181, 3186, 3197, 3203, 3209, 3219, 3594
Zero-point energy: 178.7 kcal/mol
Entropy at 298.15 K (vibrations below 60 cm^-1 counted as 60): 500.0 J/(mol K)
Rotational constants (GHz): 1.244, 0.198, 0.196